## Heats of reaction, calculated (isolated molecules, 298.15 K, ±2 kJ/mol)

reaction,ΔH (kJ/mol),ΔG (kJ/mol)
CC(OO)P(C)C + C → CC + CP(C)COO,23.7,18.8
CC(OO)P(C)C → CC(=O)P(C)C + O,-245.0,-291.1
CC(OO)P(C)C + ClCl → CP(C)C(C)(Cl)OO + Cl,-142.7,-137.4
CC(OO)P(C)C + [H][H] → CC(O)P(C)C + O,-314.7,-323.3
CC(OO)S(C)(=O)=O + C → CC + CS(=O)(=O)COO,31.8,27.5
CC(OO)S(C)(=O)=O + [H][H] → CC(O)S(C)(=O)=O + O,-321.3,-332.6
CC(OO)S(C)(=O)=O + ClCl → CC(Cl)(OO)S(C)(=O)=O + Cl,-112.2,-108.3
CC(OO)S(C)(=O)=O → CC(=O)S(C)(=O)=O + O,-233.2,-285.4
CC(OO)S(C)=O → CC(=O)S(C)=O + O,-241.2,-293.6
CC(OO)S(C)=O + ClCl → CS(=O)C(CCl)OO + Cl,-103.2,-101.8
CC(OO)S(C)=O + ClCl → CS(=O)C(C)(Cl)OO + Cl,-116.3,-116.1
CC(OO)S(C)=O + C → CC + CS(=O)COO,30.2,26.1
CC(OO)[Si](C)(C)C + [H][H] → CC(O)[Si](C)(C)C + O,-309.0,-317.9
CC(OO)[Si](C)(C)C + C → CC + C[Si](C)(C)COO,21.3,14.7
CC(OO)[Si](C)(C)C + CSC → CC(O)[Si](C)(C)C + CS(C)=O,-181.4,-179.5
CC(OO)[Si](C)(C)C + ClCl → CC(Cl)(OO)[Si](C)(C)C + Cl,-151.6,-146.3
CC(OO)c1cccs1 + ClCl → CC(OO)c1sccc1Cl + Cl,-117.0,-114.3
CC(OO)c1cccs1 + ClCl → OOC(CCl)c1cccs1 + Cl,-107.3,-104.3
CC(OO)c1cccs1 + ClCl → CC(OO)c1cc(Cl)cs1 + Cl,-115.0,-113.0
CC(OO)c1cccs1 + [H][H] → CC(O)c1cccs1 + O,-311.5,-321.2
COC(=O)CCOO + ClCl → COC(=O)CC(Cl)OO + Cl,-134.8,-134.8
COC(=O)CCOO + C → CCOO + COC(C)=O,10.2,-5.6
COC(=O)CCOO + ClCl → COC(=O)C(Cl)COO + Cl,-104.7,-102.6
COC(=O)CCOO + O → CO + O=C(O)CCOO,22.0,16.7
COCCCOO + C → CCOC + CCOO,19.7,5.0
COCCCOO → COCCC=O + O,-235.0,-286.1
COCCCOO + [H][H] → COCCCO + O,-313.0,-325.1
COCCCOO + ClCl → OOCCCOCCl + Cl,-125.8,-128.7
CSC(C)OO + CSC → CSC(C)O + CS(C)=O,-188.3,-188.8
CSC(C)OO → CSC(C)=O + O,-286.1,-336.5
CSC(C)OO + ClCl → CC(OO)SCCl + Cl,-109.7,-107.0
CSC(C)OO + OO → CC(OO)S(C)=O + O,-217.2,-208.5
O=C(O)CCCOO → O=CCCC(=O)O + O,-245.6,-296.4
O=C(O)CCCOO + CN → CNC(=O)CCCOO + O,-46.0,-42.2
O=C(O)CCCOO + ClCl → O=C(O)CCC(Cl)OO + Cl,-140.6,-137.5
O=C(O)CCCOO + [H][H] → O=C(O)CCCO + O,-316.4,-328.9
O=CCCOO + OO → O=C(O)CCOO + O,-371.4,-365.7
O=CCCOO + [H][H] → OCCCOO,-79.1,-40.4
O=CCCOO + CSC → O=CCCO + CS(C)=O,-196.3,-195.5
O=CCCOO + O → OOCCC(O)O,-41.7,10.1
OCCCCOO + C → CCCCOO + CO,30.8,15.9
OCCCCOO + ClCl → OCCCC(Cl)OO + Cl,-136.9,-135.6
OCCCCOO → C=CCCOO + O,41.6,-8.6
OCCCCOO + [H][H] → OCCCCO + O,-314.6,-325.6
OOCCBr + Cl → OOCCCl + Br,9.8,9.5
OOCCBr + CSC → OCCBr + CS(C)=O,-194.8,-191.2
OOCCBr → O=CCBr + O,-235.3,-281.1
OOCCBr + N → NCCOO + Br,12.8,20.0